Calculated positions (Å) and forces (kcal/mol/Å, ±0.2), one bond to hydrogen stretched or pressed. Atoms in the order of the SMILES, hydrogens last

molecule                         bond     relaxed length (Å)  length (Å)  force on H, away from its neighbour (kcal/mol/Å)  energy above the relaxed shape (kcal/mol)
CC#CCC(CC(=O)O)(OC)OC            C11–H22  1.090               1.416       -100.2                                            22.3
N[C@H]1CC[C@@H](C(F)F)C1         N1–H10   1.012               0.891       183.5                                             9.8
CC(C)/C=N\CC1CC1                 C1–H11   1.088               1.002       85.7                                              3.4
NCC(=O)NCc1ccc([N+](=O)[O-])cc1  C8–H23   1.082               0.952       154.9                                             8.9
CP(C)[C@H]1C=CCC[C@@H]1C1CCC1    C9–H27   1.098               1.427       -95.9                                             21.6
C=C[C@H](S/C=C/P(C)C)[C@H]1CO1   C6–H18   1.087               1.306       -90.3                                             12.1

## CC#CCC(CC(=O)O)(OC)OC

C1: at (2.156, -0.347, -3.274); force (0.3, -0.7, -0.2)
C2: at (1.919, -0.385, -1.836); force (-0.1, 0.0, -0.7)
C3: at (1.678, -0.361, -0.655); force (-0.2, 0.1, 0.7)
C4: at (1.292, -0.253, 0.745); force (0.2, -0.3, 0.8)
C5: at (-0.175, 0.146, 0.930); force (-0.6, 1.5, -4.5)
C6: at (-0.484, 1.544, 0.393); force (0.3, -0.3, -0.6)
C7: at (-0.388, 1.774, -1.110); force (0.0, -0.9, -0.3)
O8: at (0.148, 2.739, -1.580); force (-0.2, -0.1, 0.2)
O9: at (-1.037, 0.890, -1.884); force (0.3, 0.6, 0.1)
O10: at (-0.355, 0.074, 2.321); force (-11.8, 6.0, 6.0)
C11: at (-1.644, 0.417, 2.807); force (0.4, 78.7, -0.3)
O12: at (-1.077, -0.721, 0.264); force (0.3, 0.1, 1.0)
C13: at (-0.897, -2.110, 0.516); force (-0.3, -0.3, -0.4)
H14: at (3.021, 0.272, -3.503); force (0.1, 0.1, 0.0)
H15: at (1.288, 0.080, -3.773); force (-0.1, 0.2, 0.1)
H16: at (2.332, -1.346, -3.670); force (-0.2, 0.5, 0.2)
H17: at (1.458, -1.190, 1.277); force (0.1, -0.2, -0.1)
H18: at (1.894, 0.501, 1.252); force (0.0, 0.1, -0.1)
H19: at (-1.512, 1.789, 0.662); force (0.6, -0.1, 0.1)
H20: at (0.175, 2.261, 0.875); force (-0.1, 0.3, 0.4)
H21: at (-1.268, 0.127, -1.329); force (-0.1, -0.1, -0.1)
H22: at (-1.822, 1.821, 2.861); force (10.4, -99.7, -2.3)
H23: at (-2.429, -0.027, 2.195); force (-0.4, 7.6, -1.5)
H24: at (-1.702, 0.017, 3.815); force (0.6, 7.4, 1.2)
H25: at (-0.015, -2.487, -0.001); force (0.0, 0.0, 0.1)
H26: at (-0.813, -2.295, 1.586); force (0.1, -0.3, 0.1)
H27: at (-1.782, -2.605, 0.130); force (0.2, 0.0, 0.2)

## N[C@H]1CC[C@@H](C(F)F)C1

N1: at (-1.305, -0.254, -1.374); force (14.8, -70.9, 162.1)
C2: at (0.040, -0.794, -1.160); force (-0.8, 0.2, 3.6)
C3: at (1.053, 0.341, -1.254); force (0.0, 0.0, -0.5)
C4: at (0.864, 1.121, 0.052); force (0.5, 0.1, -0.1)
C5: at (0.393, 0.076, 1.089); force (-0.1, -0.1, 0.0)
C6: at (-0.862, 0.541, 1.775); force (-0.5, 0.3, 0.5)
F7: at (-0.609, 1.681, 2.481); force (0.0, -0.4, -0.3)
F8: at (-1.284, -0.387, 2.683); force (0.3, 0.1, -0.1)
C9: at (0.171, -1.228, 0.296); force (0.5, -0.6, 0.0)
H10: at (-1.379, 0.076, -2.198); force (-14.7, 71.4, -168.4)
H11: at (-1.995, -0.989, -1.291); force (0.3, -0.4, 3.5)
H12: at (0.285, -1.613, -1.844); force (-0.3, -0.1, -0.5)
H13: at (2.056, -0.088, -1.304); force (-0.3, 0.2, 0.0)
H14: at (0.913, 0.958, -2.141); force (0.1, 0.0, 0.2)
H15: at (1.774, 1.626, 0.369); force (-0.4, -0.1, -0.1)
H16: at (0.098, 1.885, -0.078); force (0.0, 0.1, 0.2)
H17: at (1.131, -0.072, 1.877); force (0.0, 0.1, -0.1)
H18: at (-1.681, 0.740, 1.086); force (0.1, 0.0, 0.1)
H19: at (-0.695, -1.791, 0.648); force (0.2, 0.3, -0.3)
H20: at (1.042, -1.874, 0.401); force (0.1, -0.2, 0.3)

## CC(C)/C=N\CC1CC1

C1: at (2.686, -0.301, -1.164); force (-24.5, -74.5, -21.3)
C2: at (1.237, -0.536, -0.742); force (-0.2, -1.1, -1.0)
C3: at (0.796, -1.957, -1.086); force (-0.7, 0.1, 0.0)
C4: at (0.346, 0.438, -1.472); force (0.4, -0.3, 0.7)
N5: at (-0.414, 1.362, -1.046); force (-0.4, 0.1, -0.2)
C6: at (-0.547, 1.621, 0.379); force (0.0, 0.1, 0.5)
C7: at (-1.864, 1.087, 0.876); force (0.8, -0.4, 0.0)
C8: at (-1.936, -0.330, 1.366); force (0.4, 0.8, 0.1)
C9: at (-2.032, 0.816, 2.341); force (0.0, -0.4, -0.2)
H10: at (3.345, -1.034, -0.698); force (-0.7, -1.3, -0.7)
H11: at (2.998, 0.616, -0.907); force (26.3, 78.5, 22.3)
H12: at (2.787, -0.400, -2.247); force (-0.4, -1.6, -0.1)
H13: at (1.155, -0.395, 0.334); force (0.0, 0.1, 0.1)
H14: at (0.855, -2.124, -2.163); force (0.0, 0.1, 0.1)
H15: at (1.442, -2.687, -0.599); force (0.1, 0.0, 0.1)
H16: at (-0.231, -2.139, -0.773); force (0.0, -0.2, 0.0)
H17: at (0.367, 0.310, -2.558); force (0.0, 0.0, -0.2)
H18: at (0.260, 1.199, 0.988); force (-0.1, 0.1, -0.2)
H19: at (-0.522, 2.704, 0.508); force (-0.1, -0.1, 0.0)
H20: at (-2.729, 1.457, 0.344); force (-0.4, 0.2, -0.3)
H21: at (-2.830, -0.898, 1.161); force (-0.5, -0.3, -0.1)
H22: at (-1.021, -0.904, 1.363); force (0.1, -0.1, 0.0)
H23: at (-2.991, 1.018, 2.791); force (-0.2, 0.1, 0.2)
H24: at (-1.181, 0.996, 2.982); force (0.1, 0.0, 0.1)

## NCC(=O)NCc1ccc([N+](=O)[O-])cc1

N1: at (2.890, 2.515, 1.246); force (-0.5, -0.6, -0.6)
C2: at (3.261, 1.438, 0.331); force (0.3, 0.8, 0.0)
C3: at (2.427, 0.182, 0.519); force (-0.5, -1.0, -0.2)
O4: at (2.737, -0.868, -0.022); force (-0.5, 0.5, 0.3)
N5: at (1.337, 0.336, 1.300); force (0.5, 0.3, -0.2)
C6: at (0.395, -0.743, 1.515); force (0.0, -0.1, 0.4)
C7: at (-0.698, -0.782, 0.476); force (-3.1, 0.8, 0.0)
C8: at (-0.407, -1.201, -0.825); force (-139.7, 42.9, 34.3)
C9: at (-1.396, -1.222, -1.795); force (-2.1, 0.8, 1.2)
C10: at (-2.678, -0.821, -1.445); force (-0.3, 0.0, -0.3)
N11: at (-3.732, -0.843, -2.467); force (0.7, 0.0, 0.1)
O12: at (-3.424, -1.210, -3.591); force (0.1, -0.2, -0.4)
O13: at (-4.854, -0.491, -2.133); force (-0.7, 0.2, 0.3)
C14: at (-3.001, -0.404, -0.165); force (0.0, -0.2, -0.5)
C15: at (-1.996, -0.388, 0.794); force (1.0, -0.1, 0.7)
H16: at (3.404, 2.441, 2.112); force (0.3, 0.0, 0.6)
H17: at (3.110, 3.415, 0.848); force (0.2, 0.4, -0.2)
H18: at (4.306, 1.131, 0.388); force (0.0, -0.1, 0.0)
H19: at (3.082, 1.766, -0.693); force (0.0, -0.1, 0.1)
H20: at (1.150, 1.274, 1.619); force (-0.1, -0.1, 0.0)
H21: at (0.962, -1.672, 1.489); force (0.2, 0.0, 0.0)
H22: at (-0.039, -0.629, 2.507); force (0.1, -0.1, -0.3)
H23: at (0.481, -1.471, -1.036); force (144.3, -44.1, -35.2)
H24: at (-1.195, -1.544, -2.804); force (0.2, -0.1, -0.3)
H25: at (-4.012, -0.106, 0.062); force (0.0, 0.1, 0.0)
H26: at (-2.228, -0.068, 1.801); force (-0.2, 0.1, 0.1)

## CP(C)[C@H]1C=CCC[C@@H]1C1CCC1

C1: at (-0.862, 0.407, 2.916); force (-0.2, -0.1, -0.1)
P2: at (0.861, 0.363, 2.268); force (-1.3, -1.1, 0.5)
C3: at (1.368, 2.058, 2.768); force (0.5, -0.2, -0.4)
C4: at (0.495, 0.656, 0.463); force (-5.6, -3.5, 4.0)
C5: at (1.688, 1.234, -0.239); force (1.6, -1.8, -2.0)
C6: at (2.443, 0.561, -1.113); force (-0.4, 0.5, 0.5)
C7: at (2.180, -0.864, -1.494); force (-0.8, 2.6, -1.3)
C8: at (1.214, -1.533, -0.524); force (-5.2, -3.8, 6.2)
C9: at (0.011, -0.640, -0.208); force (-41.3, -35.1, 45.4)
C10: at (-0.822, -0.314, -1.444); force (-5.6, -6.1, 7.1)
C11: at (-2.226, 0.251, -1.103); force (-0.3, 0.5, -0.3)
C12: at (-2.827, -1.149, -1.353); force (0.1, -0.5, 0.1)
C13: at (-1.523, -1.540, -2.085); force (-0.4, -0.1, 0.1)
H14: at (-0.835, 0.387, 4.004); force (0.3, 0.3, 0.7)
H15: at (-1.412, -0.472, 2.581); force (0.6, 1.1, 0.5)
H16: at (-1.393, 1.304, 2.591); force (0.1, 0.1, 0.1)
H17: at (2.380, 2.266, 2.423); force (-0.2, 0.0, 0.0)
H18: at (1.367, 2.114, 3.856); force (0.0, 0.1, 0.2)
H19: at (0.691, 2.819, 2.376); force (-0.3, 0.4, 0.0)
H20: at (-0.309, 1.402, 0.438); force (0.2, -0.5, -0.1)
H21: at (1.935, 2.266, -0.018); force (-0.5, -0.3, 0.4)
H22: at (3.274, 1.067, -1.590); force (0.1, 0.1, 0.0)
H23: at (1.784, -0.895, -2.514); force (0.1, 0.0, 0.1)
H24: at (3.121, -1.416, -1.524); force (-0.2, -0.5, 0.5)
H25: at (1.738, -1.745, 0.411); force (-0.2, 0.3, -0.4)
H26: at (0.880, -2.489, -0.926); force (0.1, 0.1, -0.1)
H27: at (-0.831, -1.346, 0.702); force (56.6, 46.5, -61.9)
H28: at (-0.232, 0.296, -2.129); force (1.6, 0.3, 1.2)
H29: at (-2.564, 0.979, -1.839); force (-0.1, 0.0, -0.5)
H30: at (-2.355, 0.675, -0.108); force (0.3, 0.0, 0.3)
H31: at (-2.957, -1.708, -0.427); force (0.1, 0.4, -0.7)
H32: at (-3.752, -1.200, -1.922); force (0.1, 0.2, -0.2)
H33: at (-1.106, -2.522, -1.866); force (0.2, 0.1, 0.2)
H34: at (-1.616, -1.434, -3.165); force (-0.1, 0.2, -0.1)

## C=C[C@H](S/C=C/P(C)C)[C@H]1CO1

C1: at (0.366, 1.890, -2.903); force (-0.8, 0.7, -0.3)
C2: at (1.086, 0.792, -2.683); force (0.8, -0.8, 0.2)
C3: at (2.005, 0.593, -1.516); force (-0.5, -0.1, -0.1)
S4: at (1.614, -0.950, -0.617); force (-0.4, 0.5, 0.1)
C5: at (-0.054, -0.657, -0.180); force (5.1, -4.2, 2.9)
C6: at (-0.668, -1.283, 0.832); force (39.2, -50.0, 48.8)
P7: at (-2.439, -1.040, 1.121); force (3.0, -3.7, 3.3)
C8: at (-2.991, -2.795, 1.056); force (-0.6, 0.7, -1.2)
C9: at (-2.417, -0.832, 2.948); force (-0.5, 0.9, -0.2)
C10: at (2.043, 1.746, -0.554); force (0.1, -0.3, 0.0)
C11: at (3.280, 2.122, 0.116); force (0.3, 0.1, -0.1)
O12: at (2.778, 2.894, -0.983); force (0.0, 0.1, -0.1)
H13: at (-0.275, 1.962, -3.769); force (0.1, 0.0, 0.1)
H14: at (0.411, 2.747, -2.246); force (0.1, 0.1, 0.1)
H15: at (1.028, -0.042, -3.372); force (0.1, 0.1, 0.1)
H16: at (3.019, 0.411, -1.881); force (0.1, 0.0, -0.1)
H17: at (-0.599, 0.026, -0.825); force (-0.8, -0.3, 0.7)
H18: at (0.006, -2.096, 1.600); force (-45.3, 56.2, -54.2)
H19: at (-2.920, -3.155, 0.030); force (-0.1, -0.1, 0.3)
H20: at (-4.033, -2.856, 1.367); force (-0.1, 0.1, 0.2)
H21: at (-2.389, -3.435, 1.701); force (0.5, 0.3, 0.3)
H22: at (-1.836, -1.614, 3.440); force (0.0, -0.1, -0.7)
H23: at (-3.439, -0.861, 3.325); force (0.1, 0.0, -0.1)
H24: at (-1.991, 0.138, 3.198); force (0.0, -0.2, 0.1)
H25: at (1.104, 1.976, -0.061); force (-0.2, -0.1, -0.1)
H26: at (4.183, 1.563, -0.096); force (0.0, 0.0, 0.0)
H27: at (3.240, 2.617, 1.076); force (-0.1, 0.1, 0.2)